## Deprotonation enthalpies, calculated (gas phase, 298.15 K, from a machine-learned potential, ±3 kJ/mol)

### O=C(O)c1ccc2ccc(C(F)(F)F)nc2c1

| ion formed | atom | deprotonation enthalpy (kJ/mol) |
| --- | --- | --- |
| O=C([O-])c1ccc2ccc(C(F)(F)F)nc2c1 | O | 1390.5 |

### O=C(O)c1ccc2ccc(CO)cc2n1

| ion formed | atom | deprotonation enthalpy (kJ/mol) |
| --- | --- | --- |
| O=C([O-])c1ccc2ccc(CO)cc2n1 | O | 1426.8 |
| O=C(O)c1ccc2ccc(C[O-])cc2n1 | O | 1496.1 |

### O=C(O)c1ccc2ccc(CO)nc2c1

| ion formed | atom | deprotonation enthalpy (kJ/mol) |
| --- | --- | --- |
| O=C([O-])c1ccc2ccc(CO)nc2c1 | O | 1399.9 |
| O=C(O)c1ccc2ccc(C[O-])nc2c1 | O | 1522.3 |